Heats of reaction, calculated (isolated molecules, 298.15 K, ±0.02 eV)

reaction	type	heat of reaction (eV)	Gibbs energy of reaction (eV)
O=C1CCC1F + chlorine, ClCl -> O=C1CC(Cl)C1F + hydrogen chloride, Cl	chlorination of a saturated carbon	-1.208	-1.189
O=C1CCC1F + hydroxylamine, NO -> ON=C1CCC1F + water, O	oxime formation	-0.414	-0.361
O=C1CCC1F + methanol, CO -> COC1(O)CCC1F	addition of methanol to the carbonyl group	-0.492	0.075
O=C1CCC1F + hydrogen, [H][H] -> OC1CCC1F	hydrogenation of the C=O bond	-0.823	-0.436
O=C1CCC1O + chlorine, ClCl -> O=C1CC(Cl)C1O + hydrogen chloride, Cl	chlorination of a saturated carbon	-1.268	-1.229
O=C1CCC1O + methylamine, CN -> CN=C1CCC1O + water, O	imine formation with methylamine	-0.102	-0.044
O=C1CCC1O + hydrogen, [H][H] -> OC1CCC1O	hydrogenation of the C=O bond	-0.688	-0.298
O=C1CCC1O -> O=C1C=CC1 + water, O	loss of water	0.497	0.029
O=C1CCC1[SiH3] + hydrogen, [H][H] -> OC1CCC1[SiH3]	hydrogenation of the C=O bond	-0.489	-0.086
O=C1CCC1[SiH3] + water, O -> OC1(O)CCC1[SiH3]	hydration of the carbonyl group	-0.136	0.391
O=C1CCC1[SiH3] + chlorine, ClCl -> O=C1C([SiH3])CC1Cl + hydrogen chloride, Cl	chlorination of a saturated carbon	-1.186	-1.164
O=C1CCC1[SiH3] + methanol, CO -> COC1(O)CCC1[SiH3]	addition of methanol to the carbonyl group	-0.345	0.240